## Isomers (calculated, gas phase, 298.15 K)

### C12H15NOS (±0.2 kcal/mol)

{"isomer": "C=C[C@@H](N/C=C\\Oc1ccccc1)SC", "delta_h_relative_to_the_lowest_isomer_listed_kcal_per_mol": 0.0}
{"isomer": "C=C[C@@H](N/C=C/Oc1ccccc1)SC", "delta_h_relative_to_the_lowest_isomer_listed_kcal_per_mol": 2.9}

### C7H14O3 (±0.5 kcal/mol)

{"isomer": "CC(C)C[C@@H](O)CC(=O)O", "delta_h_relative_to_the_lowest_isomer_listed_kcal_per_mol": 0.0}
{"isomer": "CC[C@@H](CCO)OC(C)=O", "delta_h_relative_to_the_lowest_isomer_listed_kcal_per_mol": 5.8}
{"isomer": "CC(C)(C)COC(=O)CO", "delta_h_relative_to_the_lowest_isomer_listed_kcal_per_mol": 8.5}
{"isomer": "CCC[C@@H](COC)C(=O)O", "delta_h_relative_to_the_lowest_isomer_listed_kcal_per_mol": 14.0}
{"isomer": "OC[C@@H]1CCC[C@H](CO)O1", "delta_h_relative_to_the_lowest_isomer_listed_kcal_per_mol": 24.0}

### C5H7F3O3 (±0.5 kcal/mol)

{"isomer": "O=C(O)[C@@H](CO)CC(F)(F)F", "delta_h_relative_to_the_lowest_isomer_listed_kcal_per_mol": 0.0}
{"isomer": "O=C(O)C[C@@H](CO)C(F)(F)F", "delta_h_relative_to_the_lowest_isomer_listed_kcal_per_mol": 0.7}
{"isomer": "CO[C@@H](CC(F)(F)F)C(=O)O", "delta_h_relative_to_the_lowest_isomer_listed_kcal_per_mol": 12.8}
{"isomer": "COC[C@@H](C(=O)O)C(F)(F)F", "delta_h_relative_to_the_lowest_isomer_listed_kcal_per_mol": 15.0}
{"isomer": "O=C[C@@H](CO)COC(F)(F)F", "delta_h_relative_to_the_lowest_isomer_listed_kcal_per_mol": 26.9}
{"isomer": "COC[C@@H](C=O)OC(F)(F)F", "delta_h_relative_to_the_lowest_isomer_listed_kcal_per_mol": 39.2}

### C12H16O2S (±0.7 kcal/mol)

{"isomer": "C=CCC[C@@H](C)OC(=O)Cc1cccs1", "delta_h_relative_to_the_lowest_isomer_listed_kcal_per_mol": 0.0}
{"isomer": "OCCCOC(=S)CCc1ccccc1", "delta_h_relative_to_the_lowest_isomer_listed_kcal_per_mol": 0.2}
{"isomer": "C=C[C@@H](OC(=O)CC(C)C)c1cccs1", "delta_h_relative_to_the_lowest_isomer_listed_kcal_per_mol": 0.3}
{"isomer": "COc1ccc(CSCCC(C)=O)cc1", "delta_h_relative_to_the_lowest_isomer_listed_kcal_per_mol": 0.9}
{"isomer": "CS(=O)(=O)C/C=C/CCc1ccccc1", "delta_h_relative_to_the_lowest_isomer_listed_kcal_per_mol": 5.4}
{"isomer": "C[S@@](=O)[C@H]1CC[C@H](Oc2ccccc2)C1", "delta_h_relative_to_the_lowest_isomer_listed_kcal_per_mol": 11.2}

### C16H20 (±0.3 kcal/mol)

{"isomer": "C(=C/[C@@H]1CCC[C@@H]2CC[C@@H]21)/c1ccccc1", "delta_h_relative_to_the_lowest_isomer_listed_kcal_per_mol": 0.0}
{"isomer": "C(=C/[C@@H]1CCC[C@H]2CC[C@H]21)/c1ccccc1", "delta_h_relative_to_the_lowest_isomer_listed_kcal_per_mol": 1.3}
{"isomer": "C(=C/[C@@H]1CCC[C@@H]2CC[C@H]21)/c1ccccc1", "delta_h_relative_to_the_lowest_isomer_listed_kcal_per_mol": 4.2}
{"isomer": "C(=C/[C@@H]1CCC[C@H]2CC[C@@H]21)/c1ccccc1", "delta_h_relative_to_the_lowest_isomer_listed_kcal_per_mol": 5.3}

### C12H13F3N2O6 (±0.3 kcal/mol)

{"isomer": "CC(C)[C@@H](/C=N/O)OC(=O)c1cc(OC(F)(F)F)cn1C(=O)O", "delta_h_relative_to_the_lowest_isomer_listed_kcal_per_mol": 0.0}
{"isomer": "CC(C)[C@@H](/C=N\\O)OC(=O)c1cc(OC(F)(F)F)cn1C(=O)O", "delta_h_relative_to_the_lowest_isomer_listed_kcal_per_mol": 0.2}